Computed positions (bohr) and forces (hartree/bohr, ±0.00018), distorted molecules. Atoms in the order of the SMILES, hydrogens last

## COC[C@@H]1C[C@H]1CN

Energy above the relaxed shape: 0.0140 hartree

atom x y z Fx Fy Fz
C1 -0.696 5.779 -1.588 0.0000 0.0001 0.0004
O2 -0.381 3.137 -1.599 -0.0001 -0.0001 0.0001
C3 -1.886 1.970 0.275 0.0004 0.0000 0.0000
C4 -1.504 -0.821 0.147 0.0006 0.0011 0.0002
C5 -1.778 -2.368 2.518 0.0506 0.1142 0.0117
C6 0.784 -1.958 1.367 0.0006 0.0016 0.0002
C7 2.117 -4.091 0.037 0.0003 -0.0002 0.0005
N8 3.800 -3.309 -2.006 -0.0008 0.0002 -0.0007
H9 -2.661 6.301 -1.963 -0.0002 0.0001 -0.0001
H10 0.502 6.551 -3.064 0.0001 0.0000 -0.0001
H11 -0.139 6.589 0.233 0.0000 -0.0001 -0.0002
H12 -3.878 2.463 -0.023 -0.0001 0.0001 0.0000
H13 -1.343 2.666 2.154 0.0000 0.0000 -0.0002
H14 -2.131 -1.700 -1.593 -0.0001 -0.0001 0.0003
H15 -2.230 -1.384 4.249 0.0010 0.0016 -0.0002
H16 -2.512 -4.000 2.366 -0.0527 -0.1179 -0.0117
H17 2.006 -0.628 2.335 0.0001 -0.0001 -0.0004
H18 3.222 -5.196 1.382 -0.0003 0.0000 -0.0002
H19 0.699 -5.368 -0.750 0.0000 -0.0002 -0.0002
H20 5.250 -2.290 -1.290 0.0002 0.0002 0.0002
H21 2.856 -2.118 -3.173 0.0004 -0.0003 0.0004

## NC[C@@H]1N[C@H]1C(=O)O

Energy above the relaxed shape: 0.0111 hartree

atom x y z Fx Fy Fz
N1 4.331 -0.438 -0.591 -0.0311 0.0135 0.0118
C2 2.865 -0.092 1.814 0.0306 -0.0135 -0.0394
C3 0.188 -0.530 1.269 -0.0534 0.0082 0.0088
N4 -0.587 -2.455 -0.512 -0.0042 0.0074 -0.0089
C5 -1.138 0.225 -1.161 0.0478 0.0099 -0.0136
C6 -3.765 1.136 -0.992 0.0173 -0.0213 -0.0019
O7 -5.349 -0.030 0.167 -0.0085 0.0129 -0.0020
O8 -4.128 3.239 -2.362 0.0152 -0.0102 0.0063
H9 6.168 -0.199 -0.346 0.0167 -0.0021 0.0039
H10 3.921 -2.154 -1.304 0.0038 -0.0034 -0.0003
H11 3.163 1.773 2.532 0.0016 0.0123 0.0035
H12 3.505 -1.444 3.179 0.0006 -0.0074 0.0150
H13 -1.122 -0.310 2.875 0.0106 -0.0020 -0.0037
H14 -2.276 -3.192 0.042 0.0029 -0.0016 0.0020
H15 0.144 1.086 -2.642 -0.0213 -0.0145 0.0186
H16 -5.850 3.601 -2.128 -0.0285 0.0117 -0.0001

## N#CC/C=C/[C@@H](C=O)c1ccc(N)cc1

Energy above the relaxed shape: 0.2593 hartree

atom x y z Fx Fy Fz
N1 5.537 -6.104 3.113 -0.1189 -0.0389 -0.2110
C2 4.171 -6.564 0.668 0.4027 0.1198 0.7052
C3 3.140 -6.868 -1.145 -0.2556 -0.0772 -0.4509
C4 0.899 -5.151 -1.482 -0.0227 0.0092 -0.0159
C5 0.093 -3.471 0.203 0.0026 -0.0016 0.0017
C6 -2.125 -1.768 -0.238 -0.0004 -0.0006 -0.0018
C7 -4.202 -2.185 1.695 0.0002 -0.0010 0.0008
O8 -4.041 -3.581 3.488 0.0001 0.0005 -0.0006
C9 -1.394 1.001 -0.173 0.0006 0.0004 0.0008
C10 -1.420 2.476 -2.350 0.0000 -0.0003 -0.0003
C11 -0.703 4.998 -2.290 -0.0002 -0.0002 -0.0002
C12 0.062 6.115 -0.027 0.0003 0.0009 0.0001
N13 0.682 8.675 0.067 -0.0003 -0.0009 0.0002
C14 0.077 4.649 2.168 0.0000 -0.0005 0.0004
C15 -0.642 2.130 2.090 0.0000 0.0001 -0.0005
H16 2.545 -8.842 -1.216 -0.0083 -0.0087 -0.0116
H17 4.478 -6.602 -2.691 -0.0014 -0.0012 -0.0168
H18 -0.087 -5.366 -3.266 0.0002 0.0000 0.0000
H19 1.064 -3.267 1.995 0.0011 -0.0006 0.0006
H20 -2.957 -2.162 -2.091 -0.0001 0.0001 0.0002
H21 -5.920 -1.046 1.368 0.0001 0.0002 -0.0002
H22 -1.994 1.640 -4.128 0.0000 0.0001 0.0000
H23 -0.742 6.112 -4.004 0.0000 0.0001 -0.0001
H24 1.826 9.155 1.508 0.0000 0.0000 0.0000
H25 1.298 9.396 -1.580 0.0001 0.0002 -0.0002
H26 0.651 5.490 3.941 -0.0001 0.0000 -0.0001
H27 -0.608 1.030 3.815 0.0001 -0.0001 0.0001

## O=C(O)CCSCC(=O)O

Energy above the relaxed shape: 0.0088 hartree

atom x y z Fx Fy Fz
O1 -3.581 -2.074 3.038 -0.0340 0.0058 0.0011
C2 -1.383 -2.384 3.225 0.0513 -0.0079 0.0012
O3 -0.131 -2.525 5.511 -0.0149 0.0039 -0.0132
C4 0.456 -2.673 1.001 -0.0217 0.0090 0.0110
C5 2.365 -0.509 0.905 -0.0130 -0.0069 -0.0118
S6 1.002 2.622 1.044 0.0025 0.0006 0.0103
C7 -1.486 2.468 -1.291 0.0428 0.0388 -0.0127
C8 -0.255 2.086 -3.794 0.0035 0.0204 -0.0241
O9 0.407 0.100 -4.671 0.0003 -0.0071 0.0033
O10 0.138 4.315 -5.096 0.0050 -0.0199 -0.0001
H11 -1.418 -2.162 6.766 0.0045 -0.0021 -0.0015
H12 -0.699 -2.777 -0.725 0.0066 0.0019 0.0064
H13 1.429 -4.441 1.231 0.0068 -0.0079 0.0001
H14 3.357 -0.713 -0.861 0.0079 0.0012 -0.0046
H15 3.670 -0.649 2.457 0.0047 0.0032 0.0064
H16 -2.736 1.061 -0.903 -0.0369 -0.0397 0.0119
H17 -2.333 4.323 -1.204 -0.0050 0.0022 0.0001
H18 1.077 3.825 -6.631 -0.0103 0.0045 0.0161

## O=C(O)[C@@H]1CCC[C@@H]1N[N+](=O)[O-]

Energy above the relaxed shape: 0.0114 hartree

atom x y z Fx Fy Fz
O1 -1.108 1.945 -3.323 -0.0001 -0.0007 0.0001
C2 -2.324 1.490 -1.446 0.0000 0.0037 0.0016
O3 -4.671 2.393 -1.096 0.0005 -0.0004 -0.0006
C4 -1.451 -0.057 0.773 0.0067 -0.0154 -0.0077
C5 -0.495 1.542 2.904 -0.0675 0.0773 0.0173
C6 1.988 2.648 2.123 0.0171 -0.0079 -0.0053
C7 3.120 0.532 0.460 0.0067 0.0006 -0.0039
C8 1.026 -1.469 0.236 0.0012 -0.0062 -0.0074
N9 1.226 -2.791 -2.156 0.0009 -0.0012 -0.0003
N10 -0.401 -4.803 -2.513 0.0008 0.0004 0.0007
O11 -1.210 -5.870 -0.635 0.0000 0.0003 -0.0001
O12 -0.815 -5.390 -4.700 -0.0003 -0.0002 -0.0007
H13 -5.078 3.380 -2.578 0.0001 -0.0004 0.0005
H14 -2.979 -1.316 1.328 0.0003 0.0003 0.0008
H15 -0.481 0.553 4.653 0.0067 -0.0148 0.0116
H16 -1.979 3.199 3.304 0.0297 -0.0338 -0.0064
H17 3.172 3.090 3.741 0.0006 0.0001 0.0003
H18 1.791 4.374 1.020 -0.0034 -0.0011 0.0007
H19 3.598 1.257 -1.404 0.0005 -0.0006 -0.0003
H20 4.821 -0.292 1.267 -0.0001 -0.0003 -0.0004
H21 1.246 -2.878 1.717 -0.0004 0.0002 -0.0003
H22 1.137 -1.684 -3.713 0.0000 0.0000 0.0000

## C[SiH2]C=O

Energy above the relaxed shape: 0.0065 hartree

atom x y z Fx Fy Fz
C1 -1.065 1.628 1.917 -0.0012 -0.0495 0.0058
Si2 1.300 0.393 -0.452 -0.0093 0.0126 0.0233
C3 0.051 -2.537 -1.977 -0.0020 0.0061 0.0026
O4 -2.004 -3.396 -1.507 -0.0247 -0.0063 0.0097
H5 -0.422 3.260 2.872 0.0059 0.0196 0.0077
H6 -2.810 1.968 0.908 -0.0051 0.0038 0.0008
H7 -1.469 0.117 3.419 0.0056 0.0208 -0.0229
H8 1.786 2.259 -2.382 0.0019 0.0076 -0.0110
H9 3.717 -0.245 0.688 0.0081 -0.0029 0.0040
H10 1.130 -3.528 -3.354 0.0209 -0.0118 -0.0199

## C(/Oc1ccccc1)=C(/c1ccccc1)C1CC1

Energy above the relaxed shape: 0.3302 hartree

atom x y z Fx Fy Fz
C1 -1.392 0.979 -0.164 0.1923 -0.2261 0.0380
O2 -0.286 0.147 -2.531 -0.0206 0.0481 0.0636
C3 0.307 2.247 -4.095 -0.0234 -0.0450 0.0355
C4 0.387 4.808 -3.168 0.0204 -0.0386 -0.0863
C5 0.986 6.434 -5.224 -0.0213 0.0734 0.0914
C6 1.149 5.618 -7.615 0.0235 0.0620 -0.0401
C7 1.149 3.202 -8.263 -0.0236 -0.1018 -0.0733
C8 0.533 1.191 -6.498 0.0391 0.1959 -0.0050
C9 -0.905 -0.190 2.217 -0.0191 -0.0125 -0.0741
C10 0.930 -2.388 2.412 0.0135 0.0361 -0.0212
C11 0.308 -4.399 3.995 0.0777 -0.0026 -0.0376
C12 2.118 -6.303 4.303 0.0915 -0.0041 -0.0356
C13 4.708 -6.284 3.187 -0.0676 0.1215 -0.0511
C14 5.462 -3.862 1.265 -0.5112 -0.0688 0.2338
C15 3.348 -2.108 0.957 0.0034 -0.1632 0.1199
C16 -2.738 0.232 4.408 0.0185 -0.0096 -0.0374
C17 -5.117 -1.377 4.697 0.0190 0.0659 0.0311
C18 -5.257 1.581 4.101 0.0317 -0.0104 0.0895
H19 -2.547 2.178 -0.055 -0.1698 0.1824 -0.0104
H20 0.107 5.291 -1.266 -0.0007 0.0065 0.0186
H21 1.068 8.662 -4.747 -0.0003 -0.0563 -0.0152
H22 1.477 7.050 -9.106 -0.0024 -0.0111 0.0111
H23 1.240 2.819 -10.529 0.0010 0.0027 0.0611
H24 0.344 -0.567 -6.933 -0.0114 -0.1066 -0.0206
H25 -1.409 -4.786 4.763 -0.0489 0.0046 0.0220
H26 1.831 -7.940 5.409 -0.0124 -0.0132 0.0120
H27 6.098 -7.642 3.200 0.0212 -0.0350 0.0129
H28 6.879 -3.781 0.710 0.4089 0.0272 -0.1676
H29 3.657 -0.669 -0.046 0.0146 0.1178 -0.0793
H30 -1.429 0.432 5.942 -0.0140 0.0092 0.0229
H31 -5.599 -1.867 6.635 -0.0006 -0.0066 -0.0094
H32 -5.551 -2.500 3.147 -0.0113 -0.0213 -0.0193
H33 -5.861 1.866 2.273 -0.0127 0.0187 -0.0321
H34 -5.555 3.066 5.788 -0.0054 -0.0392 -0.0477

## CS/C=C(\C)O

Energy above the relaxed shape: 0.1136 hartree

atom x y z Fx Fy Fz
C1 -0.679 0.116 -4.474 -0.0666 0.1026 0.0037
S2 -2.630 0.104 -1.649 -0.0982 0.0590 -0.1005
C3 -0.707 -1.308 0.010 0.0935 -0.1837 0.0194
C4 0.306 -0.642 2.071 0.0725 0.0575 0.1421
C5 -0.081 2.018 3.256 0.1271 -0.0354 -0.0158
O6 2.104 -1.949 3.733 -0.0415 -0.0263 -0.0491
H7 -1.754 1.267 -5.943 0.0083 -0.0068 0.0202
H8 0.830 1.287 -3.949 0.0323 0.0018 -0.0011
H9 -0.468 -1.472 -5.428 0.0224 -0.0833 -0.0257
H10 0.020 -3.574 -0.440 -0.0232 0.0575 0.0025
H11 -0.745 1.925 5.085 -0.0267 0.0038 0.0321
H12 2.119 2.997 3.469 -0.0607 -0.0300 -0.0059
H13 -0.882 2.914 1.776 -0.0416 0.0469 -0.0287
H14 2.043 -3.799 3.279 0.0023 0.0363 0.0069